**Computed effects of one substituent (isolated molecules, 298.15 K, from a machine-learned potential, ±0.6 kcal/mol)**

Bond dissociation enthalpy

substituent: molecule; product; bond dissociation enthalpy (kcal/mol)
cyclopropyl: NCC(CC1CC1)C1CC1; [NH]CC(CC1CC1)C1CC1 + [H]; 98.8
propynyl: CC#CCC(CN)C1CC1; CC#CCC(C[NH])C1CC1 + [H]; 98.9
phenoxy: NCC(COc1ccccc1)C1CC1; [NH]CC(COc1ccccc1)C1CC1 + [H]; 99.0
amino: NCC(CN)C1CC1; [NH]CC(CN)C1CC1 + [H]; 99.5
methoxy: COCC(CN)C1CC1; COCC(C[NH])C1CC1 + [H]; 99.7

substituent: molecule; product; bond dissociation enthalpy (kcal/mol)
trifluoromethyl: CC(C)(C)c1cccc(C(=O)CC(F)(F)F)c1; CC(C)(C)c1cc[c]c(C(=O)CC(F)(F)F)c1 + [H]; 111.9
ethyl: CCCC(=O)c1cccc(C(C)(C)C)c1; CCCC(=O)c1[c]ccc(C(C)(C)C)c1 + [H]; 112.0
chloro: CC(C)(C)c1cccc(C(=O)CCl)c1; CC(C)(C)c1cc[c]c(C(=O)CCl)c1 + [H]; 112.3
hydroxy: CC(C)(C)c1cccc(C(=O)CO)c1; CC(C)(C)c1cc[c]c(C(=O)CO)c1 + [H]; 112.4
acetyl: CC(=O)CC(=O)c1cccc(C(C)(C)C)c1; CC(=O)CC(=O)c1[c]ccc(C(C)(C)C)c1 + [H]; 113.5

Oxime formation with NO

substituent: molecule; product; reaction enthalpy (kcal/mol)
methylsulfonyl: CS(=O)(=O)C1CCC(=O)CC1; CS(=O)(=O)C1CCC(=NO)CC1 + O; -11.7
methoxycarbonyl: COC(=O)C1CCC(=O)CC1; COC(=O)C1CCC(=NO)CC1 + O; -11.2
vinyl: C=CC1CCC(=O)CC1; C=CC1CCC(=NO)CC1 + O; -11.2
methyl: CC1CCC(=O)CC1; CC1CCC(=NO)CC1 + O; -11.2
amino: NC1CCC(=O)CC1; NC1CCC(=NO)CC1 + O; -11.1